**Bond lengths and angles of N=C(CC(F)(F)F)OCc1ccc([N+](=O)[O-])cc1, computed (isolated molecules, atoms numbered as in the SMILES, hydrogens last)**

bond: length (Å)
- N1=C2: 1.266
- C2-C3: 1.507
- C3-C4: 1.509
- C4-F5: 1.337
- C4-F6: 1.335
- C4-F7: 1.336
- C2-O8: 1.346
- O8-C9: 1.435
- C9-C10: 1.503
- C10:C11: 1.395
- C11:C12: 1.387
- C12:C13: 1.387
- C13-N14: 1.468
- N14=O15: 1.222
- N14-O16: 1.222
- C13:C17: 1.385
- C17:C18: 1.388
- C18:C10: 1.391

angle: value (degrees)
- N1-C2-C3: 127.7
- N1-C2-O8: 121.9
- C3-C2-O8: 110.4
- C2-C3-C4: 111.7
- C3-C4-F5: 111.6
- C3-C4-F6: 112.1
- C3-C4-F7: 110.5
- F5-C4-F6: 107.4
- F5-C4-F7: 107.4
- F6-C4-F7: 107.5
- C2-O8-C9: 115.3
- O8-C9-C10: 111.5
- C9-C10-C11: 119.9
- C9-C10-C18: 120.5